Conformers (computed, gas phase, atoms numbered as in the SMILES, hydrogens last, ±0.4 kJ/mol):

NC/C=C\CO[N+](=O)[O-]

conformer: shape | energy above the lowest (kJ/mol)
1: H10-N1-C2-C3 -171°; N1-C2-C3-C4 -121°; C3-C4-C5-O6 118°; C4-C5-O6-N7 -76°; C5-O6-N7-O8 -11° | 0.00
2: H10-N1-C2-C3 174°; N1-C2-C3-C4 131°; C3-C4-C5-O6 117°; C4-C5-O6-N7 -76°; C5-O6-N7-O8 171° | 4.60
3: H10-N1-C2-C3 70°; N1-C2-C3-C4 5°; C3-C4-C5-O6 -129°; C4-C5-O6-N7 77°; C5-O6-N7-O8 -172° | 5.13
4: H10-N1-C2-C3 68°; N1-C2-C3-C4 -128°; C3-C4-C5-O6 122°; C4-C5-O6-N7 175°; C5-O6-N7-O8 1° | 6.66
5: H10-N1-C2-C3 -173°; N1-C2-C3-C4 -124°; C3-C4-C5-O6 -104°; C4-C5-O6-N7 -176°; C5-O6-N7-O8 -1° | 7.43

NCC/C=C/CCl

1: H8-N1-C2-C3 -179°; N1-C2-C3-C4 66°; C2-C3-C4-C5 -110°; C4-C5-C6-Cl7 -115° | 0.00
2: H8-N1-C2-C3 -54°; N1-C2-C3-C4 64°; C2-C3-C4-C5 -110°; C4-C5-C6-Cl7 -116° | 0.67
3: H8-N1-C2-C3 -55°; N1-C2-C3-C4 64°; C2-C3-C4-C5 -114°; C4-C5-C6-Cl7 115° | 2.10
4: H8-N1-C2-C3 172°; N1-C2-C3-C4 -65°; C2-C3-C4-C5 -127°; C4-C5-C6-Cl7 -118° | 3.36
5: H8-N1-C2-C3 177°; N1-C2-C3-C4 -177°; C2-C3-C4-C5 -117°; C4-C5-C6-Cl7 -117° | 3.77

NCC/C=C/COS(=O)(=O)O

1: H12-N1-C2-C3 48°; N1-C2-C3-C4 50°; C2-C3-C4-C5 -111°; C4-C5-C6-O7 -37°; C5-C6-O7-S8 -66°; hydrogen bond O11-H···N1 1.60 Å | 0.00
2: H12-N1-C2-C3 176°; N1-C2-C3-C4 -56°; C2-C3-C4-C5 117°; C4-C5-C6-O7 24°; C5-C6-O7-S8 90°; hydrogen bond O11-H···N1 1.73 Å | 9.72
3: H12-N1-C2-C3 175°; N1-C2-C3-C4 69°; C2-C3-C4-C5 -106°; C4-C5-C6-O7 -111°; C5-C6-O7-S8 68°; hydrogen bond N1-H···O9 2.27 Å | 34.50
4: H12-N1-C2-C3 -61°; N1-C2-C3-C4 67°; C2-C3-C4-C5 -110°; C4-C5-C6-O7 -117°; C5-C6-O7-S8 -178° | 37.56
5: H12-N1-C2-C3 177°; N1-C2-C3-C4 -176°; C2-C3-C4-C5 -119°; C4-C5-C6-O7 -121°; C5-C6-O7-S8 -177° | 40.25

NCC/C=C\COS(=O)(=O)O

1: H12-N1-C2-C3 -173°; N1-C2-C3-C4 63°; C2-C3-C4-C5 -113°; C4-C5-C6-O7 71°; C5-C6-O7-S8 -138°; hydrogen bond O11-H···N1 1.59 Å | 0.00
2: H12-N1-C2-C3 -176°; N1-C2-C3-C4 151°; C2-C3-C4-C5 -90°; C4-C5-C6-O7 66°; C5-C6-O7-S8 -155°; hydrogen bond O11-H···N1 1.62 Å | 0.01
3: H12-N1-C2-C3 164°; N1-C2-C3-C4 54°; C2-C3-C4-C5 -116°; C4-C5-C6-O7 7°; C5-C6-O7-S8 108°; hydrogen bond O11-H···N1 1.60 Å | 2.75
4: H12-N1-C2-C3 40°; N1-C2-C3-C4 147°; C2-C3-C4-C5 -71°; C4-C5-C6-O7 -35°; C5-C6-O7-S8 155°; hydrogen bond O11-H···N1 1.61 Å | 13.20

O=C(C/C=C/CCl)OO

1: O1-C2-C3-C4 -46°; C2-C3-C4-C5 -126°; C4-C5-C6-Cl7 117°; O1-C2-O8-O9 -1°; C2-O8-O9-H16 1°; hydrogen bond O9-H···O1 1.84 Å | 0.00
2: O1-C2-C3-C4 -39°; C2-C3-C4-C5 -129°; C4-C5-C6-Cl7 115°; O1-C2-O8-O9 -1°; C2-O8-O9-H16 1°; hydrogen bond O9-H···O1 1.85 Å | 0.06
3: O1-C2-C3-C4 -43°; C2-C3-C4-C5 -129°; C4-C5-C6-Cl7 -120°; O1-C2-O8-O9 -1°; C2-O8-O9-H16 2°; hydrogen bond O9-H···O1 1.85 Å | 0.71
4: O1-C2-C3-C4 100°; C2-C3-C4-C5 -117°; C4-C5-C6-Cl7 -119°; O1-C2-O8-O9 -2°; C2-O8-O9-H16 1°; hydrogen bond O9-H···O1 1.85 Å | 3.53
5: O1-C2-C3-C4 36°; C2-C3-C4-C5 -117°; C4-C5-C6-Cl7 3°; O1-C2-O8-O9 2°; C2-O8-O9-H16 -2°; hydrogen bond O9-H···O1 1.84 Å | 5.46

O=C(C/C=C\CCl)OO

1: O1-C2-C3-C4 -71°; C2-C3-C4-C5 83°; C4-C5-C6-Cl7 117°; O1-C2-O8-O9 1°; C2-O8-O9-H16 0°; hydrogen bond O9-H···O1 1.85 Å | 0.00
2: O1-C2-C3-C4 -69°; C2-C3-C4-C5 -108°; C4-C5-C6-Cl7 -107°; O1-C2-O8-O9 1°; C2-O8-O9-H16 -1°; hydrogen bond O9-H···O1 1.85 Å | 1.36
3: O1-C2-C3-C4 -42°; C2-C3-C4-C5 -132°; C4-C5-C6-Cl7 -106°; O1-C2-O8-O9 -1°; C2-O8-O9-H16 2°; hydrogen bond O9-H···O1 1.85 Å | 1.71
4: O1-C2-C3-C4 -42°; C2-C3-C4-C5 -134°; C4-C5-C6-Cl7 114°; O1-C2-O8-O9 -1°; C2-O8-O9-H16 1°; hydrogen bond O9-H···O1 1.85 Å | 2.44
5: O1-C2-C3-C4 -87°; C2-C3-C4-C5 79°; C4-C5-C6-Cl7 -121°; O1-C2-O8-O9 1°; C2-O8-O9-H16 0°; hydrogen bond O9-H···O1 1.85 Å | 4.71